Distorted molecules: calculated forces (eV/Å, ±0.009) and positions (Å); atoms in the order of the SMILES, hydrogens last

## C#CC/C=C\C=C/c1ccc(C(F)(F)F)cc1

Energy above the relaxed shape: 0.580 eV

atom Fx Fy Fz x y z
C1 -1.438 -1.411 0.461 5.164 0.481 -3.444
C2 2.970 3.065 -1.213 4.255 -0.284 -3.092
C3 0.101 -2.286 1.703 3.120 -1.042 -2.685
C4 0.377 0.168 -0.809 1.886 -0.259 -2.407
C5 0.628 -0.766 0.826 1.249 -0.098 -1.252
C6 1.642 -0.505 -0.648 1.664 -0.640 0.039
C7 1.256 -0.166 -0.267 0.943 -0.658 1.170
C8 -1.038 0.136 0.033 -0.411 -0.233 1.344
C9 -3.017 -0.278 -1.591 -0.768 0.439 2.512
C10 0.146 -0.173 -0.301 -2.111 0.839 2.711
C11 0.571 0.466 0.597 -3.072 0.551 1.733
C12 1.452 1.754 -0.156 -4.507 0.994 1.892
F13 -1.162 -1.103 -0.763 -5.350 0.055 1.616
F14 -0.102 0.220 0.881 -4.754 1.397 3.124
F15 0.128 -1.010 0.210 -4.782 2.089 1.101
C16 -2.844 -0.109 -1.161 -2.681 -0.118 0.586
C17 0.608 0.536 0.793 -1.401 -0.527 0.389
H18 -0.689 -0.524 0.356 5.987 1.094 -3.802
H19 -0.338 0.144 0.081 2.962 -1.810 -3.453
H20 -0.283 0.508 -0.859 3.413 -1.635 -1.769
H21 -0.497 0.387 -0.196 1.543 0.234 -3.294
H22 -0.994 0.718 -0.172 0.379 0.491 -1.225
H23 -1.429 0.490 0.087 2.730 -1.024 0.086
H24 0.030 -0.152 0.457 1.481 -0.968 2.045
H25 1.753 0.510 1.769 -0.073 0.609 3.240
H26 0.285 -0.088 -0.050 -2.436 1.360 3.605
H27 1.460 0.131 0.854 -3.517 -0.329 -0.159
H28 0.422 -0.663 -0.921 -1.166 -1.058 -0.484

## CC(C)(C)/C=C/C(=O)CCF

Energy above the relaxed shape: 0.593 eV

atom Fx Fy Fz x y z
C1 -1.062 -1.610 -0.811 1.049 2.373 -0.927
C2 -0.242 1.415 -0.311 1.055 1.394 0.273
C3 1.144 0.678 -0.161 0.549 2.161 1.501
C4 1.281 -1.431 -0.068 2.474 0.959 0.506
C5 0.141 -0.034 -0.229 0.168 0.203 0.107
C6 0.496 2.477 -1.615 -0.576 -0.112 -0.960
C7 -2.870 -2.905 -3.293 -1.408 -1.246 -1.068
O8 2.415 1.418 3.304 -2.114 -1.520 -2.124
C9 -0.975 -1.422 -0.229 -1.430 -2.245 0.041
C10 -2.219 1.837 2.195 -2.324 -3.462 -0.290
F11 0.421 0.388 -0.401 -2.369 -4.330 0.823
H12 0.447 0.100 0.138 0.014 2.698 -1.134
H13 0.273 0.273 0.174 1.681 3.226 -0.767
H14 -0.033 0.542 0.603 1.375 1.821 -1.843
H15 -0.156 -0.433 -0.125 1.187 3.046 1.688
H16 -0.925 0.162 -0.152 -0.437 2.533 1.354
H17 -0.046 -0.455 0.562 0.577 1.560 2.386
H18 -0.051 0.334 -0.369 2.548 0.277 1.378
H19 -0.400 0.628 0.780 2.878 0.382 -0.374
H20 -0.313 -0.102 -0.110 3.153 1.800 0.700
H21 0.003 -0.168 0.204 0.158 -0.457 0.961
H22 0.133 -0.717 1.071 -0.607 0.556 -1.866
H23 0.751 0.009 0.033 -0.455 -2.628 0.270
H24 -0.211 0.156 0.400 -1.796 -1.784 0.944
H25 0.890 -0.915 -1.550 -2.062 -4.020 -1.121
H26 1.110 -0.226 -0.039 -3.390 -3.126 -0.423

## C=C(CO/C=C/C)P(C)C

Energy above the relaxed shape: 0.288 eV

atom Fx Fy Fz x y z
C1 -0.170 -0.692 0.153 -0.360 -0.039 -3.114
C2 -0.431 -1.232 -0.247 -0.009 0.410 -1.901
C3 0.618 -0.215 1.027 0.107 -0.619 -0.827
O4 -0.245 -0.618 1.363 -0.727 -0.280 0.264
C5 -0.853 2.146 -0.411 -0.642 -1.104 1.404
C6 -0.399 -0.504 0.677 0.172 -2.136 1.584
C7 -0.517 1.313 0.226 0.171 -2.903 2.886
P8 0.007 0.504 -0.262 0.350 2.163 -1.648
C9 0.493 -0.148 1.773 -1.172 2.711 -0.796
C10 0.667 -0.462 0.680 1.471 2.106 -0.221
H11 0.304 0.763 0.394 -0.654 -1.087 -3.330
H12 -0.052 0.575 -0.779 -0.371 0.624 -3.938
H13 -0.095 0.015 -0.522 -0.140 -1.637 -1.129
H14 -0.092 0.065 -0.020 1.151 -0.659 -0.472
H15 0.963 -0.876 -1.059 -1.324 -0.662 2.196
H16 0.333 -0.054 -0.400 0.800 -2.494 0.800
H17 -0.148 -0.157 0.048 1.149 -2.830 3.367
H18 0.051 -0.606 -0.161 -0.107 -3.930 2.759
H19 0.621 -0.290 -0.223 -0.599 -2.450 3.549
H20 0.292 0.299 -0.494 -1.410 2.089 0.093
H21 -1.094 -0.008 -1.053 -1.997 2.643 -1.440
H22 0.134 -0.200 -0.216 -1.081 3.752 -0.457
H23 -0.017 0.096 -0.172 1.693 3.114 0.125
H24 -0.249 0.214 -0.015 2.426 1.638 -0.502
H25 -0.120 0.071 -0.307 1.088 1.554 0.649

## C=CO[C@H](/C=C/C(=O)OC)C(F)(F)F

Energy above the relaxed shape: 6.460 eV

atom Fx Fy Fz x y z
C1 -1.409 -0.562 9.185 -0.813 -2.871 -0.506
C2 0.730 -1.685 -5.504 -1.241 -2.251 0.783
O3 1.359 -2.447 1.425 -1.846 -1.021 0.975
C4 3.686 8.713 -0.463 -1.916 -0.367 -0.159
C5 -2.796 -1.675 1.171 -0.567 0.471 -0.657
C6 -2.246 -6.551 7.445 0.492 0.470 0.090
C7 9.597 8.138 -7.895 1.666 0.982 -0.131
O8 -0.679 -2.245 3.689 1.859 1.605 -1.284
O9 -4.637 -3.247 0.222 2.777 1.047 0.688
C10 -1.787 6.514 3.022 3.950 1.588 0.249
C11 -2.358 -3.946 -1.552 -2.931 0.803 0.046
F12 1.839 4.348 4.283 -2.654 1.272 1.147
F13 -1.467 0.651 -1.659 -4.027 0.029 0.389
F14 0.940 -2.082 1.189 -3.269 1.778 -0.869
H15 0.420 1.832 -3.547 -0.698 -2.396 -1.367
H16 -0.337 1.113 -0.694 -0.441 -3.901 -0.286
H17 0.006 -0.320 1.140 -1.299 -2.889 1.613
H18 -2.087 -3.989 -5.229 -2.183 -0.827 -0.950
H19 -0.431 0.138 -0.679 -0.562 1.122 -1.502
H20 -1.887 2.041 -2.810 0.751 -0.312 1.135
H21 1.135 -3.563 -0.847 3.717 2.881 0.327
H22 0.606 -1.092 -2.936 4.451 1.328 -0.590
H23 1.803 -0.083 1.042 4.495 1.400 1.116

## C/C=C/[S@](C)=O

Energy above the relaxed shape: 0.400 eV

atom Fx Fy Fz x y z
C1 -0.302 0.585 -0.884 1.597 -1.896 0.031
C2 0.117 -0.484 0.053 0.980 -0.583 -0.342
C3 -0.346 1.167 -0.936 0.325 0.198 0.495
S4 -1.021 -0.663 6.560 -0.284 1.795 -0.144
C5 0.536 0.704 2.323 -2.039 1.403 0.184
O6 0.801 -0.017 -5.919 -0.123 1.838 -1.523
H7 0.109 -0.170 -0.234 1.160 -2.692 -0.561
H8 0.462 -0.280 -0.099 2.653 -1.829 -0.165
H9 -0.108 -0.129 1.062 1.438 -2.135 1.050
H10 0.073 -0.014 -0.285 1.070 -0.237 -1.359
H11 -0.142 -0.115 0.812 0.181 0.007 1.528
H12 -0.373 -0.995 -0.748 -2.300 0.566 -0.398
H13 -0.155 0.156 -0.189 -2.611 2.283 -0.070
H14 0.353 0.255 -1.517 -2.200 1.188 1.297

## N[C@H](O)C(=O)NCc1ccc(Cl)cc1

Energy above the relaxed shape: 5.603 eV

atom Fx Fy Fz x y z
N1 -0.163 0.160 -0.934 3.148 0.801 -0.758
C2 -1.819 -2.032 -4.103 2.596 0.138 -1.865
O3 -1.548 -4.491 2.457 2.342 1.170 -3.236
C4 -0.259 4.877 -0.429 1.127 -0.658 -1.727
O5 1.621 -1.814 1.941 0.282 -0.481 -2.646
N6 2.655 0.130 -0.635 0.942 -0.948 -0.427
C7 0.189 0.324 -5.738 -0.111 -1.607 0.232
C8 -4.598 2.811 4.670 -1.010 -0.686 0.720
C9 -1.302 2.443 -3.119 -1.163 -0.710 2.246
C10 -0.998 1.557 -0.303 -2.006 0.250 2.819
C11 2.567 -4.069 -0.742 -2.768 1.281 2.020
Cl12 0.547 -0.038 -1.044 -3.891 2.216 2.982
C13 4.604 -6.347 5.852 -2.635 1.209 0.557
C14 -0.586 1.175 9.570 -1.803 0.179 -0.137
H15 -0.287 0.335 0.621 4.112 0.967 -1.051
H16 0.455 -0.441 0.122 2.654 1.698 -0.667
H17 0.051 2.116 0.394 3.182 -0.796 -2.222
H18 2.065 2.121 0.654 1.537 0.558 -3.556
H19 0.592 0.471 -0.096 1.762 -0.858 0.139
H20 1.530 -3.273 3.736 0.254 -2.421 0.643
H21 -1.831 -0.989 -1.495 -0.495 -2.087 -0.613
H22 0.054 -0.042 -0.382 -0.621 -1.395 2.886
H23 0.187 -0.305 -1.120 -2.141 0.333 3.927
H24 -4.333 5.410 -4.390 -3.177 1.893 0.220
H25 0.604 -0.085 -5.486 -1.740 0.250 -1.101